Conformers (calculated, gas phase, atoms numbered as in the SMILES, hydrogens last, ±0.004 eV):

**CC(=O)C/C=C\Cc1ccc(C#N)cc1**

{"conformer": "1", "shape": "C1-C2-C4-C5 -75°; C2-C4-C5-C6 -84°; C5-C6-C7-C8 123°; C6-C7-C8-C9 85°", "relative_energy_ev": 0.000}
{"conformer": "2", "shape": "C1-C2-C4-C5 77°; C2-C4-C5-C6 85°; C5-C6-C7-C8 -123°; C6-C7-C8-C9 -88°", "relative_energy_ev": 0.000}
{"conformer": "3", "shape": "C1-C2-C4-C5 162°; C2-C4-C5-C6 101°; C5-C6-C7-C8 -116°; C6-C7-C8-C9 51°", "relative_energy_ev": 0.016}
{"conformer": "4", "shape": "C1-C2-C4-C5 -159°; C2-C4-C5-C6 105°; C5-C6-C7-C8 -57°; C6-C7-C8-C9 148°", "relative_energy_ev": 0.023}

**CC(=O)C/C=C\Cc1ccc(C(F)(F)F)cc1**

{"conformer": "1", "shape": "C1-C2-C4-C5 76°; C2-C4-C5-C6 84°; C5-C6-C7-C8 -123°; C6-C7-C8-C9 92°; C10-C11-C12-F13 47°", "relative_energy_ev": 0.000}
{"conformer": "2", "shape": "C1-C2-C4-C5 -159°; C2-C4-C5-C6 105°; C5-C6-C7-C8 -56°; C6-C7-C8-C9 146°; C10-C11-C12-F13 152°", "relative_energy_ev": 0.007}
{"conformer": "3", "shape": "C1-C2-C4-C5 55°; C2-C4-C5-C6 77°; C5-C6-C7-C8 -115°; C6-C7-C8-C9 100°; C10-C11-C12-F13 146°", "relative_energy_ev": 0.009}
{"conformer": "4", "shape": "C1-C2-C4-C5 -55°; C2-C4-C5-C6 -74°; C5-C6-C7-C8 116°; C6-C7-C8-C9 75°; C10-C11-C12-F13 5°", "relative_energy_ev": 0.012}
{"conformer": "5", "shape": "C1-C2-C4-C5 -167°; C2-C4-C5-C6 -104°; C5-C6-C7-C8 112°; C6-C7-C8-C9 135°; C10-C11-C12-F13 24°", "relative_energy_ev": 0.017}

**CC(=O)C/C=C/Cc1cccs1**

{"conformer": "1", "shape": "C1-C2-C4-C5 -81°; C2-C4-C5-C6 112°; C5-C6-C7-C8 118°; C6-C7-C8-C9 128°", "relative_energy_ev": 0.000}
{"conformer": "2", "shape": "C1-C2-C4-C5 83°; C2-C4-C5-C6 -114°; C5-C6-C7-C8 119°; C6-C7-C8-C9 130°", "relative_energy_ev": 0.027}
{"conformer": "3", "shape": "C1-C2-C4-C5 -171°; C2-C4-C5-C6 120°; C5-C6-C7-C8 113°; C6-C7-C8-C9 -40°", "relative_energy_ev": 0.030}
{"conformer": "4", "shape": "C1-C2-C4-C5 -86°; C2-C4-C5-C6 113°; C5-C6-C7-C8 117°; C6-C7-C8-C9 -35°", "relative_energy_ev": 0.034}
{"conformer": "5", "shape": "C1-C2-C4-C5 70°; C2-C4-C5-C6 -117°; C5-C6-C7-C8 -6°; C6-C7-C8-C9 94°", "relative_energy_ev": 0.037}